Computed vibrations of O=C(N[C@@H]1C[C@@H](F)CO1)[C@]1(C(F)F)CC[C@H]1CCn1cnnn1, C13H18F3N5O2 (gas phase, harmonic)

Vibrational wavenumbers, cm⁻¹: 23, 35, 42, 49, 60, 72, 84, 92, 101, 117, 127, 137, 161, 182, 214, 241, 278, 303, 311, 348, 364, 377, 383, 424, 433, 443, 521, 542, 583, 659, 669, 678, 693, 711, 726, 736, 738, 777, 798, 823, 870, 873, 876, 893, 910, 933, 965, 967, 972, 991, 992, 1007, 1012, 1056, 1064, 1085, 1087, 1093, 1114, 1129, 1132, 1136, 1153, 1161, 1181, 1196, 1202, 1209, 1234, 1244, 1260, 1264, 1271, 1281, 1288, 1301, 1305, 1315, 1330, 1332, 1369, 1370, 1375, 1390, 1396, 1407, 1407, 1413, 1432, 1463, 1475, 1476, 1484, 1496, 1499, 1511, 1531, 1580, 1771, 3033, 3047, 3056, 3064, 3074, 3090, 3092, 3093, 3099, 3112, 3113, 3116, 3138, 3147, 3161, 3168, 3288, 3538
Zero-point energy: 8.928 eV
Entropy at 298.15 K (vibrations below 60 cm^-1 counted as 60): 634.6 J/(mol K)
Rotational constants (GHz): 0.346, 0.215, 0.162